**Bonds broken and formed, computed (isolated molecules, 298.15 K, bond dissociation enthalpies in kJ/mol, from a machine-learned potential, ±2 kJ/mol)**

C=CCC(=NO)C(C)(C)C + chloromethane (CCl) → C=C(C)CC(=NO)C(C)(C)C + hydrogen chloride (Cl): ΔH -44 kJ/mol
  broken: C-H in C=CCC(=NO)C(C)(C)C 453, C-Cl in chloromethane (CCl) 350
  formed: C-C in C=C(C)CC(=NO)C(C)(C)C 416, H-Cl in hydrogen chloride (Cl) 431